Calculated conformers (gas phase, atoms numbered as in the SMILES, hydrogens last, machine-learned potential, ±0.1 kcal/mol)

C/N=C(/CC1CC1)OC(F)(F)F

conformer: shape | relative energy (kcal/mol)
1: N2-C3-C4-C5 -104°; C3-C4-C5-C6 146°; N2-C3-O8-C9 -140°; C3-O8-C9-F10 163° | 0.00
2: N2-C3-C4-C5 -6°; C3-C4-C5-C6 -88°; N2-C3-O8-C9 149°; C3-O8-C9-F10 -49° | 0.34
3: N2-C3-C4-C5 -89°; C3-C4-C5-C6 -156°; N2-C3-O8-C9 -132°; C3-O8-C9-F10 -83° | 1.10
4: N2-C3-C4-C5 90°; C3-C4-C5-C6 -50°; N2-C3-O8-C9 154°; C3-O8-C9-F10 -169° | 1.30
5: N2-C3-C4-C5 -113°; C3-C4-C5-C6 -157°; N2-C3-O8-C9 74°; C3-O8-C9-F10 132° | 1.60

C/N=C(\CC1CC1)OC(F)(F)F

1: N2-C3-C4-C5 -105°; C3-C4-C5-C6 83°; N2-C3-O8-C9 3°; C3-O8-C9-F10 178° | 0.00
2: N2-C3-C4-C5 91°; C3-C4-C5-C6 81°; N2-C3-O8-C9 -6°; C3-O8-C9-F10 -177° | 0.04
3: N2-C3-C4-C5 -92°; C3-C4-C5-C6 26°; N2-C3-O8-C9 6°; C3-O8-C9-F10 -64° | 0.94
4: N2-C3-C4-C5 -112°; C3-C4-C5-C6 79°; N2-C3-O8-C9 -126°; C3-O8-C9-F10 161° | 4.16

CC(=O)[C@H](F)S[C@H]1[C@@H]2CCCO[C@H]2C[C@@H]1S

1: C1-C2-C4-F5 -162°; C2-C4-S6-C7 61°; C4-S6-C7-C8 110°; C14-C15-S16-H33 -66°; C7 on C8 equatorial; C14 on C13 equatorial | 0.00
2: C1-C2-C4-F5 -168°; C2-C4-S6-C7 45°; C4-S6-C7-C8 88°; C14-C15-S16-H33 176°; C7 on C8 equatorial; C14 on C13 equatorial | 0.17
3: C1-C2-C4-F5 40°; C2-C4-S6-C7 -153°; C4-S6-C7-C8 -50°; C14-C15-S16-H33 -180°; C7 on C8 equatorial; C14 on C13 equatorial | 0.51
4: C1-C2-C4-F5 41°; C2-C4-S6-C7 -153°; C4-S6-C7-C8 90°; C14-C15-S16-H33 -175°; C7 on C8 equatorial; C14 on C13 equatorial | 1.09
5: C1-C2-C4-F5 35°; C2-C4-S6-C7 -158°; C4-S6-C7-C8 177°; C14-C15-S16-H33 -53°; C7 on C8 equatorial; C14 on C13 equatorial | 1.18

CC(=O)NCCc1cccc(N)c1

1: C1-C2-N4-C5 175°; C2-N4-C5-C6 -79°; N4-C5-C6-C7 -59°; C5-C6-C7-C8 -81°; C10-C11-N12-H25 -156° | 0.00
2: C1-C2-N4-C5 172°; C2-N4-C5-C6 -76°; N4-C5-C6-C7 -58°; C5-C6-C7-C8 -83°; C10-C11-N12-H25 -156° | 0.00
3: C1-C2-N4-C5 -172°; C2-N4-C5-C6 78°; N4-C5-C6-C7 57°; C5-C6-C7-C8 -100°; C10-C11-N12-H25 -156° | 0.23
4: C1-C2-N4-C5 -174°; C2-N4-C5-C6 82°; N4-C5-C6-C7 58°; C5-C6-C7-C8 -98°; C10-C11-N12-H25 27° | 0.44
5: C1-C2-N4-C5 176°; C2-N4-C5-C6 150°; N4-C5-C6-C7 58°; C5-C6-C7-C8 -100°; C10-C11-N12-H25 -158° | 0.76